**Reaction energies (calculated, gas phase, 298.15 K, from a machine-learned potential, ±0.03 eV)**

| reaction | type | ΔH (eV) |
| --- | --- | --- |
| O=[N+]([O-])c1ccc(-c2ccco2)s1 + O[N+](=O)[O-] → O=[N+]([O-])c1coc(-c2ccc([N+](=O)[O-])s2)c1 + O | nitration of the aromatic ring with nitric acid | -1.100 |
| FCCCCCC1CC1 + [H][H] → CC(C)CCCCCF | opening of the three-membered ring with hydrogen | -1.617 |